Conformers of COC(=O)[C@H]1C[N@]1C, computed (gas phase, atoms numbered as in the SMILES, hydrogens last, machine-learned potential, ±0.004 eV)

| conformer | shape | ΔE (eV) |
| --- | --- | --- |
| 1 | C1-O2-C3-O4 0°; O2-C3-C5-C6 155° | 0.000 |
| 2 | C1-O2-C3-O4 2°; O2-C3-C5-C6 -28° | 0.006 |
| 3 | C1-O2-C3-O4 -173°; O2-C3-C5-C6 -147° | 0.341 |

17
COC(=O)[C@H]1C[N@]1C conformer 1, 0.000 eV
C -3.1126 -0.6065 0.5424
O -1.6971 -0.8231 0.5440
C -1.0113 0.0272 -0.2390
O -1.5208 0.9004 -0.8901
C 0.4446 -0.2764 -0.1981
C 1.2924 0.1320 -1.3500
N 1.3313 0.8854 -0.1141
C 2.5127 0.6539 0.7040
H -3.5232 -1.3538 1.2110
H -3.3397 0.3954 0.8965
H -3.5101 -0.7264 -0.4620
H 0.7265 -1.1599 0.3591
H 0.8127 0.6330 -2.1776
H 2.1377 -0.5053 -1.5812
H 3.2940 1.3437 0.3915
H 2.8935 -0.3712 0.6177
H 2.2692 0.8515 1.7457

17
COC(=O)[C@H]1C[N@]1C conformer 2, 0.006 eV
C 1.0111 -0.6717 2.7827
O 0.3243 -0.5727 1.5313
C 1.0953 -0.1868 0.5094
O 2.2794 0.0250 0.6003
C 0.3381 -0.0604 -0.7643
C -0.8859 -0.8614 -1.0431
N -0.9929 0.5445 -0.7119
C -1.2777 1.4180 -1.8410
H 1.4503 0.2863 3.0475
H 0.2568 -0.9607 3.5051
H 1.7976 -1.4195 2.7251
H 0.9716 0.2012 -1.6019
H -1.0449 -1.1496 -2.0755
H -1.2441 -1.5448 -0.2884
H -0.8869 2.4112 -1.6308
H -0.8359 1.0554 -2.7771
H -2.3563 1.4861 -1.9674

17
COC(=O)[C@H]1C[N@]1C conformer 3, 0.341 eV
C -2.1677 -0.4724 -0.2225
O -1.4848 -1.5649 -0.8377
C -0.1420 -1.6284 -0.7518
O 0.4536 -2.4646 -1.3720
C 0.5358 -0.6387 0.1538
C 1.8730 -0.1366 -0.2124
N 0.6941 0.7119 -0.3842
C 0.5645 1.7701 0.6063
H -1.8459 0.4718 -0.6549
H -3.2192 -0.6369 -0.4292
H -2.0128 -0.4617 0.8556
H 0.2974 -0.7256 1.2091
H 2.3269 -0.5001 -1.1216
H 2.5464 0.1161 0.5969
H 0.9620 1.4787 1.5865
H 1.1048 2.6475 0.2575
H -0.4860 2.0339 0.7207